Geometry, computed (gas phase, Å, at the energy minimum)

28
C12H12F2O2
C 1.494 -2.253 3.027
C -0.703 -0.371 -0.804
C 1.462 -1.909 1.685
F -1.554 2.484 -2.982
H 2.261 -2.186 1.013
H 1.598 0.346 -2.287
H -1.350 -0.209 -2.830
O -1.428 1.720 0.258
C 0.446 -1.893 3.872
C -0.425 -0.425 -2.293
C -0.628 -1.183 3.357
C 0.376 -1.196 1.179
C -0.537 2.962 -2.208
H 0.472 -2.162 4.918
H 2.337 -2.809 3.413
C -0.674 -0.825 2.010
F 0.301 3.636 -3.037
H -1.611 -0.877 -0.481
O 0.447 -0.911 -0.161
H 1.038 2.239 -1.014
C 0.192 1.814 -1.555
H -1.443 -0.890 4.003
C -0.745 1.141 -0.548
H -1.503 -0.241 1.640
C 0.599 0.699 -2.529
H 0.601 1.043 -3.561
H -0.063 -1.405 -2.593
H -0.960 3.663 -1.493

Structure: O=C1[C@H](Oc2ccccc2)CC[C@H]1C(F)F

26
C11H14O
H 0.091 0.163 3.224
O -2.185 1.853 1.896
H -2.314 -1.247 2.124
H -0.158 -1.799 1.258
H -2.713 -0.267 0.710
C -0.606 0.858 -2.501
C 3.358 -1.901 -1.879
H -1.359 0.069 4.214
H 4.225 -1.488 -1.366
C -0.840 0.674 3.470
C -1.941 -0.477 1.447
C -0.705 0.759 -0.997
H 1.264 1.595 -1.584
C 1.097 -0.950 -0.826
C -1.705 0.797 2.243
H -0.632 1.657 3.880
H -1.462 1.258 -3.023
H 3.394 -2.985 -1.789
H -0.080 0.063 -3.007
H 3.433 -1.644 -2.934
C -0.669 -0.962 0.802
C 0.202 1.779 -1.643
C 2.121 -1.376 -1.309
H -1.601 1.160 -0.549
C -0.117 -0.406 -0.294
H -0.099 2.812 -1.569

Structure: CC#C/C(=C/CC(C)=O)C1CC1